Bond lengths and angles, calculated (gas phase, atoms numbered as in the SMILES, hydrogens last)

c1ccc2cc(NC[C@H]3CCC[C@@H]4CCC[C@@H]43)ccc2c1

| bond | length (Å) |
| --- | --- |
| C1:C2 | 1.411 |
| C2:C3 | 1.372 |
| C3:C4 | 1.417 |
| C4:C5 | 1.418 |
| C5:C6 | 1.379 |
| C6-N7 | 1.386 |
| N7-C8 | 1.449 |
| C8-C9 | 1.534 |
| C9-C10 | 1.531 |
| C10-C11 | 1.526 |
| C11-C12 | 1.524 |
| C12-C13 | 1.527 |
| C13-C14 | 1.528 |
| C14-C15 | 1.542 |
| C15-C16 | 1.546 |
| C16-C17 | 1.538 |
| C6:C18 | 1.425 |
| C18:C19 | 1.365 |
| C19:C20 | 1.419 |
| C20:C21 | 1.414 |
| C21:C1 | 1.373 |
| C20:C4 | 1.417 |
| C17-C9 | 1.529 |
| C17-C13 | 1.537 |

| angle | value (degrees) |
| --- | --- |
| C2-C1-C21 | 119.8 |
| C1-C2-C3 | 120.5 |
| C2-C3-C4 | 120.8 |
| C3-C4-C5 | 121.6 |
| C3-C4-C20 | 118.5 |
| C5-C4-C20 | 119.9 |
| C4-C5-C6 | 120.8 |
| C5-C6-N7 | 123.4 |
| C5-C6-C18 | 118.9 |
| N7-C6-C18 | 117.7 |
| C6-N7-C8 | 121.1 |
| N7-C8-C9 | 112.4 |
| C8-C9-C10 | 110.6 |
| C8-C9-C17 | 110.7 |

O=C[C@H]1C(=O)NC(=O)[C@H]1[C@H]1CO1

| bond | length (Å) |
| --- | --- |
| O1=C2 | 1.205 |
| C2-C3 | 1.517 |
| C3-C4 | 1.518 |
| C4=O5 | 1.203 |
| C4-N6 | 1.380 |
| N6-C7 | 1.381 |
| C7=O8 | 1.204 |
| C7-C9 | 1.527 |
| C9-C10 | 1.511 |
| C10-C11 | 1.459 |
| C11-O12 | 1.440 |
| C9-C3 | 1.545 |
| O12-C10 | 1.430 |

| angle | value (degrees) |
| --- | --- |
| O1-C2-C3 | 122.1 |
| C2-C3-C4 | 112.2 |
| C2-C3-C9 | 117.5 |
| C4-C3-C9 | 105.2 |
| C3-C4-O5 | 126.9 |
| C3-C4-N6 | 107.1 |
| O5-C4-N6 | 126.0 |
| C4-N6-C7 | 114.5 |
| N6-C7-O8 | 125.0 |
| N6-C7-C9 | 108.0 |
| O8-C7-C9 | 127.0 |
| C7-C9-C10 | 111.2 |
| C7-C9-C3 | 103.4 |
| C10-C9-C3 | 112.3 |

O=C[C@H]1C(=O)NC(=O)[C@@H]1[C@@H]1CO1

| bond | length (Å) |
| --- | --- |
| O1=C2 | 1.205 |
| C2-C3 | 1.514 |
| C3-C4 | 1.522 |
| C4=O5 | 1.203 |
| C4-N6 | 1.379 |
| N6-C7 | 1.386 |
| C7=O8 | 1.203 |
| C7-C9 | 1.523 |
| C9-C10 | 1.505 |
| C10-C11 | 1.459 |
| C11-O12 | 1.439 |
| C9-C3 | 1.529 |
| O12-C10 | 1.428 |

| angle | value (degrees) |
| --- | --- |
| O1-C2-C3 | 123.0 |
| C2-C3-C4 | 110.4 |
| C2-C3-C9 | 115.3 |
| C4-C3-C9 | 106.0 |
| C3-C4-O5 | 127.1 |
| C3-C4-N6 | 106.8 |
| O5-C4-N6 | 126.1 |
| C4-N6-C7 | 114.9 |
| N6-C7-O8 | 124.5 |
| N6-C7-C9 | 107.6 |
| O8-C7-C9 | 127.8 |
| C7-C9-C10 | 114.4 |
| C7-C9-C3 | 104.4 |
| C10-C9-C3 | 111.7 |